Conformers, calculated (isolated molecules, atoms numbered as in the SMILES, hydrogens last, ±0.4 kJ/mol)

**CN(C(=O)[C@H](C(F)F)C(F)(F)F)/C(=C/c1nnno1)c1cnon1**

{"conformer": "1", "shape": "C1-N2-C3-O4 7°; N2-C3-C5-C6 -128°; C3-C5-C6-F7 63°; C3-C5-C9-F10 75°; C1-N2-C13-C14 -126°", "delta_e_kj_per_mol": 0.00}
{"conformer": "2", "shape": "C1-N2-C3-O4 -6°; N2-C3-C5-C6 -119°; C3-C5-C6-F7 63°; C3-C5-C9-F10 -164°; C1-N2-C13-C14 123°", "delta_e_kj_per_mol": 1.57}
{"conformer": "3", "shape": "C1-N2-C3-O4 -178°; N2-C3-C5-C6 -140°; C3-C5-C6-F7 -178°; C3-C5-C9-F10 -167°; C1-N2-C13-C14 -67°", "delta_e_kj_per_mol": 5.80}
{"conformer": "4", "shape": "C1-N2-C3-O4 175°; N2-C3-C5-C6 -134°; C3-C5-C6-F7 -179°; C3-C5-C9-F10 -166°; C1-N2-C13-C14 -141°", "delta_e_kj_per_mol": 7.88}

**CN(C(=O)[C@H](C(F)F)C(F)(F)F)/C(=C\c1nnno1)c1cnon1**

{"conformer": "1", "shape": "C1-N2-C3-O4 -1°; N2-C3-C5-C6 -137°; C3-C5-C6-F7 -173°; C3-C5-C9-F10 75°; C1-N2-C13-C14 -100°", "delta_e_kj_per_mol": 0.00}
{"conformer": "2", "shape": "C1-N2-C3-O4 179°; N2-C3-C5-C6 -127°; C3-C5-C6-F7 178°; C3-C5-C9-F10 -167°; C1-N2-C13-C14 -64°", "delta_e_kj_per_mol": 1.97}
{"conformer": "3", "shape": "C1-N2-C3-O4 2°; N2-C3-C5-C6 -154°; C3-C5-C6-F7 -89°; C3-C5-C9-F10 171°; C1-N2-C13-C14 -114°", "delta_e_kj_per_mol": 3.07}
{"conformer": "4", "shape": "C1-N2-C3-O4 177°; N2-C3-C5-C6 -136°; C3-C5-C6-F7 65°; C3-C5-C9-F10 -48°; C1-N2-C13-C14 72°", "delta_e_kj_per_mol": 8.32}

**CN(C(=O)[C@H](N)NCN1CCCC1)c1ccc2nncnc2c1**

{"conformer": "1", "shape": "C1-N2-C3-O4 -6°; N2-C3-C5-N6 -100°; C3-C5-N6-H28 -58°; C3-C5-N7-C8 -61°; C5-N7-C8-N9 -62°", "delta_e_kj_per_mol": 0.00}
{"conformer": "2", "shape": "C1-N2-C3-O4 9°; N2-C3-C5-N6 -138°; C3-C5-N6-H28 -50°; C3-C5-N7-C8 -167°; C5-N7-C8-N9 74°", "delta_e_kj_per_mol": 0.74}
{"conformer": "3", "shape": "C1-N2-C3-O4 177°; N2-C3-C5-N6 -78°; C3-C5-N6-H28 -58°; C3-C5-N7-C8 -73°; C5-N7-C8-N9 -70°", "delta_e_kj_per_mol": 6.01}
{"conformer": "4", "shape": "C1-N2-C3-O4 0°; N2-C3-C5-N6 -109°; C3-C5-N6-H28 -171°; C3-C5-N7-C8 -67°; C5-N7-C8-N9 -167°", "delta_e_kj_per_mol": 11.48}
{"conformer": "5", "shape": "C1-N2-C3-O4 177°; N2-C3-C5-N6 -77°; C3-C5-N6-H28 -56°; C3-C5-N7-C8 -74°; C5-N7-C8-N9 -169°", "delta_e_kj_per_mol": 16.24}

**CN(C(=O)[C@]1(N)S[C@H]([P@](C)CC=O)C[C@@H]1[N+](=O)[O-])c1ncon1**

{"conformer": "1", "shape": "C1-N2-C3-O4 -10°; N2-C3-C5-N6 105°; C3-C5-N6-H27 -79°; S7-C8-P9-C10 125°; C8-P9-C11-C12 56°", "delta_e_kj_per_mol": 0.00}
{"conformer": "2", "shape": "C1-N2-C3-O4 15°; N2-C3-C5-N6 -90°; C3-C5-N6-H27 58°; S7-C8-P9-C10 51°; C8-P9-C11-C12 66°; hydrogen bond N6-H···N20 2.15 Å", "delta_e_kj_per_mol": 7.67}
{"conformer": "3", "shape": "C1-N2-C3-O4 -179°; N2-C3-C5-N6 51°; C3-C5-N6-H27 70°; S7-C8-P9-C10 -69°; C8-P9-C11-C12 -63°; hydrogen bond N6-H···O18 2.22 Å", "delta_e_kj_per_mol": 15.71}
{"conformer": "4", "shape": "C1-N2-C3-O4 -2°; N2-C3-C5-N6 -49°; C3-C5-N6-H27 -144°; S7-C8-P9-C10 53°; C8-P9-C11-C12 176°; hydrogen bond N6-H···N20 2.15 Å", "delta_e_kj_per_mol": 16.87}
{"conformer": "5", "shape": "C1-N2-C3-O4 6°; N2-C3-C5-N6 156°; C3-C5-N6-H27 -64°; S7-C8-P9-C10 -93°; C8-P9-C11-C12 52°", "delta_e_kj_per_mol": 19.28}

**CN(C(=O)[C@]1(N)S[C@H]([P@@](C)CC=O)C[C@@H]1[N+](=O)[O-])c1ncon1**

{"conformer": "1", "shape": "C1-N2-C3-O4 5°; N2-C3-C5-N6 43°; C3-C5-N6-H27 -71°; S7-C8-P9-C10 66°; C8-P9-C11-C12 -173°; hydrogen bond N6-H···N23 2.08 Å; hydrogen bond N6-H···O17 2.28 Å", "delta_e_kj_per_mol": 0.00}
{"conformer": "2", "shape": "C1-N2-C3-O4 -151°; N2-C3-C5-N6 43°; C3-C5-N6-H27 -176°; S7-C8-P9-C10 69°; C8-P9-C11-C12 -54°; hydrogen bond N6-H···O18 2.29 Å", "delta_e_kj_per_mol": 1.04}
{"conformer": "3", "shape": "C1-N2-C3-O4 -179°; N2-C3-C5-N6 53°; C3-C5-N6-H27 -174°; S7-C8-P9-C10 -43°; C8-P9-C11-C12 -58°; hydrogen bond N6-H···O17 2.23 Å", "delta_e_kj_per_mol": 6.65}
{"conformer": "4", "shape": "C1-N2-C3-O4 174°; N2-C3-C5-N6 54°; C3-C5-N6-H27 -170°; S7-C8-P9-C10 -171°; C8-P9-C11-C12 -174°; hydrogen bond N6-H···O17 2.22 Å", "delta_e_kj_per_mol": 6.98}
{"conformer": "5", "shape": "C1-N2-C3-O4 19°; N2-C3-C5-N6 -78°; C3-C5-N6-H27 -62°; S7-C8-P9-C10 -54°; C8-P9-C11-C12 -180°; hydrogen bond N6-H···N20 2.14 Å", "delta_e_kj_per_mol": 9.87}

**CN(C(=O)[C@H]1C[C@H]2SCC[C@H]2CN1)c1ccc(Br)c(N)c1**

{"conformer": "1", "shape": "C1-N2-C3-O4 0°; N2-C3-C5-C6 123°; C1-N2-C14-C15 65°; C17-C19-N20-H39 -159°; C3 on C5 equatorial; S8 on C7 equatorial; C10 on C11 axial", "delta_e_kj_per_mol": 0.00}
{"conformer": "2", "shape": "C1-N2-C3-O4 -2°; N2-C3-C5-C6 99°; C1-N2-C14-C15 -93°; C17-C19-N20-H39 22°; C3 on C5 equatorial; S8 on C7 equatorial; C10 on C11 axial", "delta_e_kj_per_mol": 3.36}
{"conformer": "3", "shape": "C1-N2-C3-O4 -175°; N2-C3-C5-C6 88°; C1-N2-C14-C15 -138°; C17-C19-N20-H39 -22°; C3 on C5 equatorial; S8 on C7 equatorial; C10 on C11 axial", "delta_e_kj_per_mol": 16.71}
{"conformer": "4", "shape": "C1-N2-C3-O4 -173°; N2-C3-C5-C6 165°; C1-N2-C14-C15 34°; C17-C19-N20-H39 23°; C3 on C5 equatorial; S8 on C7 equatorial; C10 on C11 axial", "delta_e_kj_per_mol": 17.20}
{"conformer": "5", "shape": "C1-N2-C3-O4 -171°; N2-C3-C5-C6 164°; C1-N2-C14-C15 -142°; C17-C19-N20-H39 -155°; C3 on C5 equatorial; S8 on C7 equatorial; C10 on C11 axial", "delta_e_kj_per_mol": 19.86}